**Isomers of C13H15NO3 (computed, gas phase, 298.15 K, ±0.012 eV)**

isomer,ΔH relative to the lowest isomer listed (eV)
C=C[C@@H](N/C=C\C(=O)O)c1ccc(OC)cc1,0.000
C=C[C@@H](N/C=C/C(=O)O)c1ccc(OC)cc1,0.143